**Bond lengths and angles (calculated, isolated molecules, atoms numbered as in the SMILES, hydrogens last)**

C#CCCOC(=O)/C=C\C(C)(C)C

bond,length (Å)
C1#C2,1.205
C2-C3,1.460
C3-C4,1.523
C4-O5,1.432
O5-C6,1.352
C6=O7,1.208
C6-C8,1.475
C8=C9,1.342
C9-C10,1.515
C10-C11,1.531
C10-C12,1.532
C10-C13,1.532

angle,value (degrees)
C1-C2-C3,177.7
C2-C3-C4,110.5
C3-C4-O5,110.6
C4-O5-C6,115.5
O5-C6-O7,122.8
O5-C6-C8,109.2
O7-C6-C8,128.0
C6-C8-C9,128.4
C8-C9-C10,132.3
C9-C10-C11,107.5
C9-C10-C12,110.8
C9-C10-C13,111.1
C11-C10-C12,108.5
C11-C10-C13,108.4

C[C@@](Cc1ccsc1)(Cc1ccccc1C(F)(F)F)OC(F)(F)F

bond,length (Å)
C1-C2,1.518
C2-C3,1.537
C3-C4,1.499
C4:C5,1.428
C5:C6,1.365
C6:S7,1.711
S7:C8,1.709
C2-C9,1.535
C9-C10,1.509
C10:C11,1.397
C11:C12,1.389
C12:C13,1.388
C13:C14,1.387
C14:C15,1.393
C15-C16,1.505
C16-F17,1.343
C16-F18,1.334
C16-F19,1.346
C2-O20,1.468
O20-C21,1.331
C21-F22,1.341
C21-F23,1.338
C21-F24,1.328
C8:C4,1.369
C15:C10,1.403

angle,value (degrees)
C1-C2-C3,110.1
C1-C2-C9,112.7
C1-C2-O20,112.3
C3-C2-C9,109.5
C3-C2-O20,108.8
C9-C2-O20,103.2
C2-C3-C4,114.9
C3-C4-C5,125.0
C3-C4-C8,123.6
C5-C4-C8,111.4
C4-C5-C6,112.7
C5-C6-S7,111.7
C6-S7-C8,91.8
S7-C8-C4,112.3